Bonds broken and formed (computed, isolated molecules, 298.15 K, bond dissociation enthalpies in kcal/mol, from a machine-learned potential, ±0.6 kcal/mol):

Cc1cccc(C(=O)NCCO)c1 + chlorine (ClCl) → OCCl + Cc1cccc(C(=O)NCCl)c1; broken C-C in Cc1cccc(C(=O)NCCO)c1 82.0, Cl-Cl in chlorine (ClCl) 57.8; formed C-Cl in OCCl 83.2, C-Cl in Cc1cccc(C(=O)NCCl)c1 77.7; ΔH 139.8 - 160.9 = -21.1 kcal/mol